Calculated conformers (gas phase, atoms numbered as in the SMILES, hydrogens last, machine-learned potential, ±0.1 kcal/mol)

CC(=O)O/C(=C/c1ccc(Cl)cc1)C1CC1:

conformer: shape, energy above the lowest (kcal/mol)
1: C1-C2-O4-C5 -177°; C2-O4-C5-C6 -123°; C5-C6-C7-C8 148°; O4-C5-C14-C15 125°, 0.00
2: C1-C2-O4-C5 176°; C2-O4-C5-C6 86°; C5-C6-C7-C8 -38°; O4-C5-C14-C15 142°, 0.86

CC(=O)O/C(=C\c1ccc(Cl)cc1)C1CC1:

1: C1-C2-O4-C5 -178°; C2-O4-C5-C6 86°; C5-C6-C7-C8 33°; O4-C5-C14-C15 86°, 0.00
2: C1-C2-O4-C5 180°; C2-O4-C5-C6 110°; C5-C6-C7-C8 -155°; O4-C5-C14-C15 -77°, 0.05
3: C1-C2-O4-C5 -177°; C2-O4-C5-C6 86°; C5-C6-C7-C8 89°; O4-C5-C14-C15 158°, 1.45